Bond lengths and angles of CCc1c(B(O)OC(C)=O)ccc2c1[C@@H]1CCOCC[C@H]21 (calculated, gas phase, atoms numbered as in the SMILES, hydrogens last):

| bond | length (Å) |
| --- | --- |
| C1-C2 | 1.528 |
| C2-C3 | 1.507 |
| C3:C4 | 1.419 |
| C4-B5 | 1.559 |
| B5-O6 | 1.347 |
| B5-O7 | 1.413 |
| O7-C8 | 1.347 |
| C8-C9 | 1.496 |
| C8=O10 | 1.209 |
| C4:C11 | 1.413 |
| C11:C12 | 1.395 |
| C12:C13 | 1.383 |
| C13:C14 | 1.386 |
| C14-C15 | 1.521 |
| C15-C16 | 1.520 |
| C16-C17 | 1.525 |
| C17-O18 | 1.414 |
| O18-C19 | 1.414 |
| C19-C20 | 1.525 |
| C20-C21 | 1.519 |
| C14:C3 | 1.386 |
| C21-C15 | 1.584 |
| C21-C13 | 1.518 |

| angle | value (degrees) |
| --- | --- |
| C1-C2-C3 | 112.2 |
| C2-C3-C4 | 125.6 |
| C2-C3-C14 | 119.4 |
| C4-C3-C14 | 115.0 |
| C3-C4-B5 | 125.6 |
| C3-C4-C11 | 119.9 |
| B5-C4-C11 | 114.5 |
| C4-B5-O6 | 120.2 |
| C4-B5-O7 | 118.8 |
| O6-B5-O7 | 120.9 |
| B5-O7-C8 | 124.5 |
| O7-C8-C9 | 111.4 |
| O7-C8-O10 | 124.1 |
| C9-C8-O10 | 124.4 |